Distorted molecules, computed forces (meV/Å, ±9) and positions (Å). Atoms in the order of the SMILES, hydrogens last

# CC(=O)Oc1ccc(CCO)s1

Energy above the relaxed shape: 8533 meV

Forces:
C1 -647 -2905 4544
C2 8542 8100 -1857
O3 -5405 -11838 3409
O4 -5295 3828 144
C5 4241 -2502 -1477
C6 287 -43 1455
C7 6361 -9614 165
C8 4808 10637 -948
C9 -9915 7415 -1665
C10 -14223 -12091 -4789
O11 3302 -783 -64
S12 -1910 272 -497
H13 -899 1523 -999
H14 -622 -463 -910
H15 1194 1452 -3082
H16 -624 1659 -528
H17 -4360 -3010 397
H18 2044 -3212 1562
H19 1504 727 2285
H20 2763 -1428 -657
H21 10616 10353 3243
H22 -1766 1925 270

Positions:
C1 4.486 -1.155 -0.593
C2 2.935 -1.431 -0.523
O3 2.427 -2.352 -0.230
O4 2.357 -0.319 -0.757
C5 0.777 -0.310 -0.396
C6 -0.096 -1.366 -0.375
C7 -1.476 -0.774 -0.230
C8 -1.509 0.402 -0.468
C9 -2.436 1.344 -0.268
C10 -2.746 2.023 1.231
O11 -3.114 0.957 2.131
S12 0.210 1.232 -0.434
H13 5.059 -2.134 -0.396
H14 4.784 -0.511 0.285
H15 4.652 -0.636 -1.436
H16 0.203 -2.444 -0.217
H17 -2.134 -1.492 -0.229
H18 -2.709 2.549 -1.009
H19 -3.416 0.907 -0.855
H20 -3.845 2.611 1.217
H21 -2.193 2.680 1.332
H22 -2.386 0.232 2.065

Bond to hydrogen, length, relaxed length, force on H away from its neighbour:
C1–H13 1.151 1.085 -1913
C1–H14 1.129 1.087 -1136
C1–H15 1.004 1.087 3537
C6–H16 1.130 1.073 -1822
C7–H17 0.974 1.080 5165
C9–H18 1.441 1.091 -3877
C9–H19 1.223 1.090 -2561
C10–H20 1.246 1.088 -3102
C10–H21 0.865 1.094 15035
O11–H22 1.030 0.962 -2622

# C#CCC[C@@](O)(OC)c1ccc([N+](=O)[O-])cc1

Energy above the relaxed shape: 998 meV

Forces:
C1 -1 23 -25
C2 65 -13 -351
C3 1255 -1785 -2786
C4 99 -236 -286
C5 42 -59 -25
O6 -12 6 5
O7 65 57 27
C8 11 24 -7
C9 0 11 -43
C10 15 34 -12
C11 -6 -9 -2
C12 2 -7 -9
N13 -1 24 48
O14 -6 -17 -25
O15 3 -2 -15
C16 -4 -7 4
C17 -6 5 35
H18 -6 -7 25
H19 90 -146 -229
H20 -1563 2178 3605
H21 -40 -48 36
H22 -6 1 16
H23 8 3 -6
H24 -4 3 4
H25 -1 -15 -4
H26 -1 -1 6
H27 1 -13 29
H28 1 -1 9
H29 1 5 -12
H30 -1 -9 -14

Positions:
C1 -2.121 -3.668 2.122
C2 -2.302 -2.987 1.142
C3 -2.494 -2.146 -0.039
C4 -1.808 -0.779 0.048
C5 -0.280 -0.843 0.150
O6 0.148 -1.328 1.392
O7 0.129 -1.684 -0.906
C8 1.527 -1.936 -0.952
C9 0.301 0.553 -0.008
C10 0.765 1.275 1.087
C11 1.263 2.563 0.921
C12 1.284 3.107 -0.351
N13 1.811 4.465 -0.534
O14 2.215 5.055 0.457
O15 1.812 4.924 -1.667
C16 0.827 2.413 -1.462
C17 0.334 1.130 -1.279
H18 -1.975 -4.276 2.980
H19 -3.564 -1.989 -0.180
H20 -2.010 -2.836 -1.176
H21 -2.174 -0.217 0.908
H22 -2.062 -0.218 -0.851
H23 -0.382 -2.103 1.613
H24 1.688 -2.584 -1.808
H25 2.093 -1.012 -1.084
H26 1.863 -2.434 -0.044
H27 0.744 0.822 2.065
H28 1.633 3.139 1.754
H29 0.865 2.875 -2.435
H30 -0.016 0.561 -2.129

Bond to hydrogen, length, relaxed length, force on H away from its neighbour:
C1–H18 1.062 1.062 23
C3–H19 1.091 1.091 -80
C3–H20 1.415 1.088 -4492
C4–H21 1.091 1.091 17
C4–H22 1.090 1.090 -11
O6–H23 0.965 0.965 -8
C8–H24 1.086 1.086 -6
C8–H25 1.092 1.092 -13
C8–H26 1.089 1.089 5
C10–H27 1.078 1.078 32
C11–H28 1.078 1.078 7
C16–H29 1.078 1.078 13
C17–H30 1.081 1.081 16